Geometry and vibrations (calculated, isolated molecules, Å, at the energy minimum)

COS(=O)(=O)c1cccc(CN)c1, C8H11NO3S:

Frequencies (harmonic, cm-1): 28, 38, 77, 116, 140, 161, 180, 257, 264, 277, 296, 318, 354, 428, 457, 481, 521, 570, 599, 621, 703, 710, 790, 815, 852, 872, 922, 956, 998, 1012, 1016, 1058, 1080, 1106, 1126, 1180, 1184, 1188, 1204, 1214, 1251, 1290, 1339, 1344, 1419, 1426, 1467, 1475, 1503, 1510, 1514, 1520, 1628, 1649, 1662, 3002, 3054, 3059, 3146, 3182, 3191, 3193, 3208, 3217, 3506, 3596
Zero-point energy: 500 kJ/mol
Entropy at 298.15 K (vibrations below 60 cm^-1 counted as 60): 472.0 J/(mol K)
Rotational constants (GHz): 1.444, 0.415, 0.383

24
C8H11NO3S
C 0.9303 3.1990 1.4233
O 0.9480 2.0004 2.2183
S 1.8540 0.8157 1.6927
O 3.0807 1.3560 1.2097
O 1.8210 -0.1451 2.7350
C 0.9378 0.2132 0.3207
C 1.3401 0.5316 -0.9692
C 0.5932 0.0447 -2.0386
C -0.5291 -0.7397 -1.8103
C -0.9290 -1.0586 -0.5093
C -2.1557 -1.9014 -0.2681
N -2.2365 -2.9914 -1.2368
C -0.1831 -0.5795 0.5601
H 0.4707 2.9996 0.4561
H 1.9411 3.5734 1.2934
H 0.3276 3.9043 1.9834
H 2.2281 1.1267 -1.1221
H 0.8956 0.2726 -3.0506
H -1.1013 -1.1331 -2.6383
H -2.1506 -2.2312 0.7759
H -3.0435 -1.2800 -0.4007
H -3.1031 -3.4981 -1.1221
H -1.4849 -3.6507 -1.0810
H -0.4514 -0.8284 1.5783

CN(C)c1cnsc1S(N)(=O)=O, C5H9N3O2S2:

Frequencies (harmonic, cm-1): 29, 78, 118, 148, 155, 185, 194, 258, 262, 276, 294, 319, 393, 409, 440, 496, 526, 538, 551, 594, 644, 682, 742, 830, 872, 896, 904, 1029, 1084, 1087, 1091, 1132, 1160, 1187, 1222, 1296, 1309, 1399, 1412, 1429, 1455, 1486, 1500, 1509, 1520, 1535, 1587, 1600, 2995, 3024, 3100, 3121, 3146, 3161, 3225, 3541, 3657
Zero-point energy: 412 kJ/mol
Entropy at 298.15 K (vibrations below 60 cm^-1 counted as 60): 459.8 J/(mol K)
Rotational constants (GHz): 1.005, 0.742, 0.471

21
C5H9N3O2S2
C 1.1423 0.6559 1.4210
N 0.5359 1.2813 0.2568
C 1.2595 2.4227 -0.2739
C -0.1305 0.4992 -0.6571
C -0.3798 0.9346 -2.0031
N -1.0724 0.1329 -2.7803
S -1.4776 -1.2211 -1.9722
C -0.7059 -0.7597 -0.5082
S -0.7847 -1.8523 0.8497
N -1.7198 -3.0422 0.2153
O -1.5148 -1.2260 1.9053
O 0.5072 -2.4094 1.0902
H 1.5943 1.4370 2.0261
H 0.3857 0.1679 2.0269
H 1.9091 -0.0748 1.1505
H 2.0738 2.1317 -0.9468
H 0.5857 3.0895 -0.8070
H 1.6795 2.9772 0.5598
H -0.0357 1.8710 -2.4134
H -2.6227 -3.0912 0.6638
H -1.2291 -3.9240 0.1965

COCO/C=C/c1ccc(F)cc1, C10H11FO2:

Frequencies (harmonic, cm-1): 34, 48, 69, 92, 144, 180, 188, 204, 287, 359, 376, 399, 422, 442, 479, 532, 562, 643, 654, 724, 812, 826, 829, 862, 887, 948, 957, 966, 974, 980, 1033, 1107, 1117, 1172, 1180, 1187, 1201, 1243, 1258, 1268, 1306, 1323, 1339, 1350, 1367, 1438, 1448, 1481, 1499, 1513, 1521, 1552, 1635, 1658, 1696, 3019, 3041, 3096, 3108, 3156, 3184, 3189, 3197, 3201, 3214, 3216
Zero-point energy: 505 kJ/mol
Entropy at 298.15 K (vibrations below 60 cm^-1 counted as 60): 463.2 J/(mol K)
Rotational constants (GHz): 2.551, 0.293, 0.271

24
C10H11FO2
C 3.3098 -0.4558 -2.2110
O 2.9602 -0.7115 -0.8606
C 2.2903 -1.9148 -0.6986
O 1.0356 -1.9594 -1.3430
C 0.0362 -1.2164 -0.7938
C 0.1435 -0.2979 0.1734
C -1.0141 0.4157 0.7259
C -2.3059 -0.1222 0.7268
C -3.3834 0.5945 1.2303
C -3.1564 1.8539 1.7548
F -4.1949 2.5483 2.2523
C -1.8939 2.4138 1.7968
C -0.8293 1.6854 1.2815
H 2.4224 -0.2995 -2.8236
H 3.9171 0.4433 -2.2114
H 3.8886 -1.2868 -2.6222
H 2.1590 -2.0559 0.3740
H 2.8514 -2.7388 -1.1432
H -0.9090 -1.4578 -1.2596
H 1.1184 -0.0100 0.5409
H -2.4722 -1.1216 0.3499
H -4.3822 0.1841 1.2369
H -1.7554 3.3961 2.2230
H 0.1640 2.1134 1.3005

CC(=O)[C@H]1CCCC[C@H]1P(C)C, C10H19OP:

Frequencies (harmonic, cm-1): 38, 57, 88, 129, 148, 157, 181, 197, 219, 244, 262, 270, 280, 316, 333, 344, 438, 480, 492, 614, 662, 688, 726, 746, 784, 825, 832, 856, 871, 898, 907, 932, 936, 964, 977, 1026, 1034, 1064, 1076, 1110, 1116, 1162, 1186, 1207, 1225, 1267, 1306, 1313, 1326, 1330, 1337, 1363, 1376, 1386, 1394, 1396, 1420, 1465, 1468, 1471, 1475, 1485, 1485, 1486, 1489, 1493, 1504, 1766, 2968, 3010, 3016, 3020, 3022, 3034, 3043, 3046, 3048, 3063, 3074, 3096, 3105, 3106, 3107, 3109, 3123, 3134, 3160
Zero-point energy: 719 kJ/mol
Entropy at 298.15 K (vibrations below 60 cm^-1 counted as 60): 489.0 J/(mol K)
Rotational constants (GHz): 1.035, 0.696, 0.519

31
C10H19OP
C 0.3616 2.5284 1.7977
C -0.4406 1.7764 0.7673
O -1.0556 2.3592 -0.1007
C -0.4630 0.2574 0.8994
C -1.8973 -0.2499 1.1287
C -2.7699 -0.1705 -0.1193
C -2.1094 -0.8884 -1.2900
C -0.7101 -0.3412 -1.5620
C 0.1700 -0.4538 -0.3151
P 1.8974 0.1507 -0.6235
C 2.7358 -0.6023 0.8325
C 2.4334 -1.0734 -1.8840
H -0.0066 2.2904 2.7972
H 0.2913 3.5964 1.6167
H 1.4045 2.2116 1.7503
H 0.1255 0.0030 1.7842
H -2.3564 0.3019 1.9523
H -1.8251 -1.2935 1.4486
H -2.9351 0.8735 -0.3829
H -3.7436 -0.6144 0.0943
H -2.7254 -0.7952 -2.1854
H -2.0349 -1.9574 -1.0642
H -0.2533 -0.9002 -2.3802
H -0.7759 0.7029 -1.8714
H 0.2433 -1.5176 -0.0487
H 2.4837 -0.0637 1.7451
H 2.4669 -1.6535 0.9562
H 3.8145 -0.5292 0.6955
H 2.0059 -0.8339 -2.8554
H 2.1503 -2.0912 -1.6070
H 3.5182 -1.0224 -1.9762